Calculated enthalpies of homolysis of CCC(C)(C)S (isolated molecules, 298.15 K, from a machine-learned potential, ±0.4 kcal/mol)

bond: radicals formed | enthalpy of homolysis (kcal/mol)
C-S: CC[C](C)C + [SH] | 73.1
C-C: [CH2]C + C[C](C)S | 81.9
C-C: CC[C](C)S + [CH3] | 83.2
S-H: CCC(C)(C)[S] + [H] | 87.6
C-C: [CH3] + [CH2]C(C)(C)S | 88.0
C-H: C[CH]C(C)(C)S + [H] | 97.3
C-H: [CH2]C(C)(S)CC + [H] | 100.6
C-H: [CH2]CC(C)(C)S + [H] | 100.9